Computed conformers (isolated molecules, atoms numbered as in the SMILES, hydrogens last, machine-learned potential, ±0.4 kJ/mol)

N#Cc1n[nH]c(OC(=O)[C@@]23CSCS[C@@H]2c2ccccc2CN3)n1

| conformer | shape | ΔE (kJ/mol) |
| --- | --- | --- |
| 1 | N5-C6-O7-C8 5°; C6-O7-C8-O9 -2°; O7-C8-C10-C11 67°; hydrogen bond N5-H···O9 2.08 Å | 0.00 |
| 2 | N5-C6-O7-C8 2°; C6-O7-C8-O9 -2°; O7-C8-C10-C11 67°; hydrogen bond N5-H···O9 2.07 Å | 1.49 |
| 3 | N5-C6-O7-C8 -2°; C6-O7-C8-O9 0°; O7-C8-C10-C11 62°; hydrogen bond N5-H···O9 2.07 Å | 1.49 |
| 4 | N5-C6-O7-C8 -1°; C6-O7-C8-O9 0°; O7-C8-C10-C11 -121°; hydrogen bond N5-H···O9 2.07 Å | 3.35 |
| 5 | N5-C6-O7-C8 2°; C6-O7-C8-O9 -1°; O7-C8-C10-C11 -106°; hydrogen bond N5-H···O9 2.08 Å | 3.42 |

N#Cc1n[nH]c(OC(=O)[C@@]23CSCS[C@H]2c2ccccc2CN3)n1

| conformer | shape | ΔE (kJ/mol) |
| --- | --- | --- |
| 1 | N5-C6-O7-C8 2°; C6-O7-C8-O9 5°; O7-C8-C10-C11 46°; C8 on C10 axial; N23 on C10 equatorial; C16 on C15 equatorial; hydrogen bond N5-H···O9 2.07 Å | 0.00 |
| 2 | N5-C6-O7-C8 76°; C6-O7-C8-O9 4°; O7-C8-C10-C11 45°; C8 on C10 axial; N23 on C10 equatorial; C16 on C15 equatorial | 8.39 |
| 3 | N5-C6-O7-C8 3°; C6-O7-C8-O9 3°; O7-C8-C10-C11 41°; C8 on C10 axial; N23 on C10 equatorial; C16 on C15 equatorial; hydrogen bond N5-H···O9 2.07 Å | 9.42 |

N#Cc1nnc(C(N)=O)c2c1[C@@H](O[C@@](F)(Cl)[N+](=O)[O-])[C@@](Cl)(NN)O2

| conformer | shape | ΔE (kJ/mol) |
| --- | --- | --- |
| 1 | N5-C6-C7-N8 8°; C6-C7-N8-H25 -176°; C11-C12-O13-C14 -139°; C12-O13-C14-F15 50°; O13-C14-N17-O18 85° | 0.00 |
| 2 | N5-C6-C7-N8 3°; C6-C7-N8-H25 -2°; C11-C12-O13-C14 -144°; C12-O13-C14-F15 -103°; O13-C14-N17-O18 -42° | 0.95 |
| 3 | N5-C6-C7-N8 8°; C6-C7-N8-H25 -176°; C11-C12-O13-C14 -146°; C12-O13-C14-F15 -168°; O13-C14-N17-O18 124° | 0.99 |
| 4 | N5-C6-C7-N8 5°; C6-C7-N8-H25 -3°; C11-C12-O13-C14 -152°; C12-O13-C14-F15 -52°; O13-C14-N17-O18 -120° | 1.25 |
| 5 | N5-C6-C7-N8 6°; C6-C7-N8-H25 -4°; C11-C12-O13-C14 -157°; C12-O13-C14-F15 -16°; O13-C14-N17-O18 157°; hydrogen bond N23-H···O19 2.23 Å | 2.97 |

CN[C@@H]1c2csnc2C[C@@H](C[C@H](O)C#N)[C@@H]1S(C)(=O)=O

| conformer | shape | ΔE (kJ/mol) |
| --- | --- | --- |
| 1 | C1-N2-C3-C4 -72°; C9-C10-C11-C12 -165°; C10-C11-C12-O13 54°; C11-C12-O13-H33 -74°; C10-C16-S17-C18 159°; hydrogen bond O13-H···O20 1.84 Å | 0.00 |
| 2 | C1-N2-C3-C4 -85°; C9-C10-C11-C12 -163°; C10-C11-C12-O13 -72°; C11-C12-O13-H33 104°; C10-C16-S17-C18 -83°; hydrogen bond N2-H···O19 2.18 Å; hydrogen bond O13-H···O20 2.00 Å | 1.01 |
| 3 | C1-N2-C3-C4 -162°; C9-C10-C11-C12 -172°; C10-C11-C12-O13 -74°; C11-C12-O13-H33 -172°; C10-C16-S17-C18 146° | 7.06 |
| 4 | C1-N2-C3-C4 -84°; C9-C10-C11-C12 -56°; C10-C11-C12-O13 -55°; C11-C12-O13-H33 -74°; C10-C16-S17-C18 -48° | 7.38 |
| 5 | C1-N2-C3-C4 -167°; C9-C10-C11-C12 -55°; C10-C11-C12-O13 -57°; C11-C12-O13-H33 -177°; C10-C16-S17-C18 -54°; hydrogen bond N2-H···O20 2.09 Å | 9.56 |

CN[C@@H]1c2csnc2C[C@@H](C[C@H](O)C#N)[C@H]1S(C)(=O)=O

| conformer | shape | ΔE (kJ/mol) |
| --- | --- | --- |
| 1 | C1-N2-C3-C4 -98°; C9-C10-C11-C12 -90°; C10-C11-C12-O13 -56°; C11-C12-O13-H33 -27°; C10-C16-S17-C18 -142°; hydrogen bond O13-H···O20 2.09 Å | 0.00 |
| 2 | C1-N2-C3-C4 46°; C9-C10-C11-C12 -90°; C10-C11-C12-O13 -56°; C11-C12-O13-H33 -28°; C10-C16-S17-C18 -145°; hydrogen bond O13-H···O20 2.10 Å | 2.12 |
| 3 | C1-N2-C3-C4 69°; C9-C10-C11-C12 -87°; C10-C11-C12-O13 62°; C11-C12-O13-H33 176°; C10-C16-S17-C18 -53° | 4.06 |
| 4 | C1-N2-C3-C4 -68°; C9-C10-C11-C12 -116°; C10-C11-C12-O13 -59°; C11-C12-O13-H33 -46°; C10-C16-S17-C18 -63°; hydrogen bond N2-H···O19 2.14 Å; hydrogen bond O13-H···O20 1.96 Å | 5.09 |
| 5 | C1-N2-C3-C4 70°; C9-C10-C11-C12 -80°; C10-C11-C12-O13 63°; C11-C12-O13-H33 64°; C10-C16-S17-C18 -48° | 8.90 |

CN[C@@H]1c2csnc2C[C@H](C[C@@H](O)C#N)[C@@H]1S(C)(=O)=O

| conformer | shape | ΔE (kJ/mol) |
| --- | --- | --- |
| 1 | C1-N2-C3-C4 -167°; C9-C10-C11-C12 -177°; C10-C11-C12-O13 -167°; C11-C12-O13-H33 -168°; C10-C16-S17-C18 -72° | 0.00 |
| 2 | C1-N2-C3-C4 -89°; C9-C10-C11-C12 60°; C10-C11-C12-O13 55°; C11-C12-O13-H33 179°; C10-C16-S17-C18 144° | 5.08 |
| 3 | C1-N2-C3-C4 -72°; C9-C10-C11-C12 79°; C10-C11-C12-O13 62°; C11-C12-O13-H33 175°; C10-C16-S17-C18 48°; hydrogen bond N2-H···O20 2.09 Å | 6.46 |
| 4 | C1-N2-C3-C4 -68°; C9-C10-C11-C12 85°; C10-C11-C12-O13 57°; C11-C12-O13-H33 32°; C10-C16-S17-C18 145°; hydrogen bond N2-H···O19 2.03 Å; hydrogen bond O13-H···O20 2.26 Å | 6.52 |
| 5 | C1-N2-C3-C4 -68°; C9-C10-C11-C12 78°; C10-C11-C12-O13 -59°; C11-C12-O13-H33 -177°; C10-C16-S17-C18 51°; hydrogen bond N2-H···O20 2.25 Å | 12.70 |